## Computed vibrations (gas phase, harmonic)

### CC(C)(C)[C@@H]1CC[C@H]2CC[C@@H](CSC3CCCCCC3)[C@@H]2N1, C20H37NS

Frequencies (harmonic, cm-1): 14, 24, 30, 46, 66, 80, 88, 117, 132, 150, 167, 197, 216, 221, 243, 246, 253, 269, 275, 293, 305, 307, 326, 342, 353, 367, 387, 399, 435, 441, 453, 454, 496, 506, 530, 543, 549, 620, 632, 686, 762, 765, 782, 798, 830, 832, 843, 854, 858, 864, 872, 885, 926, 946, 949, 953, 960, 970, 972, 979, 995, 998, 1003, 1012, 1035, 1039, 1042, 1047, 1058, 1081, 1090, 1107, 1130, 1132, 1136, 1142, 1146, 1162, 1180, 1188, 1191, 1221, 1224, 1230, 1239, 1245, 1251, 1256, 1259, 1266, 1273, 1290, 1295, 1313, 1315, 1317, 1320, 1323, 1341, 1343, 1351, 1352, 1365, 1368, 1374, 1381, 1389, 1395, 1397, 1399, 1400, 1402, 1405, 1415, 1426, 1429, 1477, 1481, 1484, 1486, 1488, 1491, 1492, 1493, 1493, 1494, 1497, 1502, 1507, 1508, 1511, 1513, 1525, 1535, 2847, 2874, 3004, 3013, 3013, 3013, 3015, 3018, 3019, 3025, 3026, 3026, 3027, 3032, 3036, 3036, 3039, 3043, 3051, 3061, 3065, 3067, 3068, 3073, 3075, 3080, 3083, 3089, 3092, 3096, 3098, 3100, 3104, 3108, 3116, 3124, 3520
Zero-point energy: 14.847 eV
Entropy at 298.15 K (vibrations below 60 cm^-1 counted as 60): 659.8 J/(mol K)
Rotational constants (GHz): 0.340, 0.165, 0.125

### CC(C)(C)[C@@H]1CC[C@@H]2CC[C@H]2C1, C12H22

Frequencies (harmonic, cm-1): 61, 93, 156, 196, 212, 239, 256, 259, 278, 312, 322, 337, 372, 390, 442, 458, 498, 504, 528, 639, 751, 775, 813, 836, 874, 908, 921, 945, 948, 954, 956, 960, 965, 1014, 1031, 1038, 1046, 1093, 1107, 1124, 1145, 1159, 1172, 1209, 1224, 1239, 1244, 1259, 1261, 1276, 1282, 1290, 1307, 1318, 1331, 1346, 1369, 1386, 1398, 1402, 1402, 1418, 1429, 1484, 1488, 1489, 1491, 1493, 1500, 1508, 1509, 1514, 1517, 1526, 2989, 3010, 3023, 3024, 3026, 3030, 3031, 3034, 3043, 3055, 3056, 3075, 3079, 3093, 3097, 3099, 3102, 3111, 3115, 3115, 3117, 3126
Zero-point energy: 8.645 eV
Entropy at 298.15 K (vibrations below 60 cm^-1 counted as 60): 446.3 J/(mol K)
Rotational constants (GHz): 1.873, 0.563, 0.498

### CC(C)(C)[C@@H]1CC[C@H]2CC[C@@H]2C1, C12H22

Frequencies (harmonic, cm-1): 27, 83, 177, 192, 237, 238, 265, 272, 288, 311, 330, 338, 370, 390, 445, 456, 490, 516, 522, 635, 767, 778, 811, 829, 871, 914, 929, 938, 949, 950, 956, 957, 971, 1012, 1031, 1037, 1045, 1084, 1103, 1126, 1155, 1163, 1174, 1208, 1221, 1237, 1251, 1259, 1261, 1274, 1281, 1286, 1308, 1321, 1332, 1353, 1371, 1386, 1400, 1401, 1412, 1427, 1430, 1485, 1488, 1490, 1492, 1496, 1498, 1502, 1510, 1514, 1518, 1528, 2973, 2989, 3000, 3022, 3024, 3025, 3027, 3029, 3036, 3057, 3058, 3072, 3086, 3093, 3094, 3099, 3104, 3116, 3116, 3119, 3119, 3127
Zero-point energy: 8.645 eV
Entropy at 298.15 K (vibrations below 60 cm^-1 counted as 60): 444.9 J/(mol K)
Rotational constants (GHz): 1.890, 0.555, 0.488